Isomers (computed, isolated molecules, 298.15 K)

C12H18BrF3O3S2 (±0.3 kcal/mol):

isomer: ΔH relative to the lowest isomer listed (kcal/mol)
- C=CC[C@@]1(OC)S[C@@H](C(F)(F)F)[C@](C)(Br)C[C@@H]1S(C)(=O)=O: 0.0
- C=CC[C@@]1(OC)S[C@@H](C(F)(F)F)[C@@](C)(Br)C[C@@H]1S(C)(=O)=O: 0.4
- C=CC[C@@]1(OC)S[C@@H](C(F)(F)F)[C@](C)(Br)C[C@H]1S(C)(=O)=O: 3.0

C6H12NOP (±0.4 kcal/mol):

- C/C(=C\P(C)C)C(N)=O: 0.0
- CP(C)[C@@H](C=O)/C=C\N: 19.2
- CC(=O)C/N=C/P(C)C: 19.8
- CP(C)/C=C/C(=O)CN: 19.8

C12H14ClNO2 (±0.3 kcal/mol):

- CN(C)[C@@H]1C(=O)OC[C@H]1c1ccc(Cl)cc1: 0.0
- CN(C)[C@@H]1C(=O)OC[C@@H]1c1ccc(Cl)cc1: 1.2

C5H7ClN2S (±0.4 kcal/mol):

- CN(C)c1csc(Cl)n1: 0.0
- CSc1cc(CCl)[nH]n1: 0.5
- CC#CNC(=S)NCCl: 25.6

C9H8BrN (±0.5 kcal/mol):

- Cc1cc2cccc(Br)c2[nH]1: 0.0
- N#CCCc1cccc(Br)c1: 12.6

C9H12S2 (±0.2 kcal/mol):

- C=C[C@@H]1CSC[C@H](C#CS)C1: 0.0
- C=C[C@@H]1CSC[C@@H](C#CS)C1: 1.3